## Computed conformers of C/C=C/C=C\C#N (gas phase, atoms numbered as in the SMILES, hydrogens last, ±0.1 kcal/mol)

conformer: shape, ΔE (kcal/mol)
1: C2-C3-C4-C5 -180°, 0.00
2: C2-C3-C4-C5 -25°, 3.48